# Computed geometry (gas phase, Å, at the energy minimum)

28
C8H16N2SSi
H 3.39 -1.52 1.52
Si 1.27 -1.84 0.29
H 0.21 -4.06 0.08
H 2.18 -2.28 2.56
H -0.56 -3.12 1.36
C -1.62 2.61 -0.05
H -0.76 2.37 -2.01
C -0.13 -3.06 0.36
S 0.88 0.72 2.19
C -0.66 1.67 0.62
H -0.93 -2.77 -0.33
N -0.30 0.50 0.00
C 1.96 -1.71 -1.42
H -3.39 1.50 0.54
H -0.07 3.71 -1.10
N -0.13 1.95 1.79
H 3.02 -3.23 1.33
C 2.59 -2.25 1.54
H 1.19 -1.37 -2.12
C -2.94 1.90 -0.36
C -0.99 3.17 -1.32
H -3.64 2.60 -0.82
H 2.34 -2.67 -1.77
H -2.76 1.08 -1.05
H 2.78 -0.99 -1.46
C 0.56 -0.16 0.75
H -1.80 3.42 0.66
H -1.68 3.86 -1.81

Structure: CC(C)c1nsc([Si](C)(C)C)n1

54
C19H33NS
H 1.91 2.18 -3.82
C -2.47 -2.68 0.76
H -1.47 1.32 2.88
H 0.75 -0.36 -2.55
C 0.02 0.08 1.93
H 4.03 0.79 -1.06
H -2.35 -4.32 -2.27
C -2.05 -0.14 0.47
C 1.77 2.69 0.26
C 1.45 1.36 -0.45
C 1.48 2.30 -2.82
H -0.76 -4.78 0.34
C -2.81 -4.00 -1.34
H -0.57 3.05 1.48
H -3.73 -3.46 -1.57
H 4.03 1.19 -2.78
H 2.24 -0.91 -1.77
H 0.03 1.15 3.76
H 1.98 3.68 2.11
C 3.59 1.44 -1.81
H -2.48 0.77 0.89
H -0.03 3.37 3.09
H -0.30 -0.81 2.48
H 3.87 2.47 -1.58
N -2.98 -3.60 1.57
C -0.38 1.30 2.75
H 1.95 0.56 0.12
H 1.19 3.48 -0.21
H 0.40 2.21 -2.91
C 2.07 1.26 -1.87
S -3.60 -2.88 2.90
H -0.60 2.01 -0.20
C -1.84 -3.13 -0.53
H 0.16 -3.28 0.31
C 1.54 2.74 1.77
C -2.58 -1.33 1.20
H 1.72 3.31 -2.49
C -0.52 -0.03 0.50
C 1.81 -0.15 -2.43
H 1.11 0.02 1.90
C 0.09 2.67 2.26
C -3.21 -1.30 2.42
H 2.28 -0.25 -3.41
H -2.37 -0.18 -0.58
C -0.54 -3.89 -0.25
H 2.82 2.94 0.09
H -0.07 -4.20 -1.18
H -1.61 -2.24 -1.12
H -3.07 -4.89 -0.76
H 2.13 1.95 2.26
H -0.41 0.82 -1.44
H -0.11 -0.96 0.10
C -0.07 1.09 -0.44
H -3.44 -0.43 3.02

Structure: CC(C)c1nscc1C[C@@H]1CCCCC[C@H](C(C)(C)C)C1

20
C5H10N4S
H -0.02 -2.95 -0.44
S 2.84 0.28 -1.14
C -0.43 -1.01 0.44
H -0.82 0.69 1.76
N 1.73 1.46 -1.36
H 0.72 -2.69 1.14
C 0.70 -0.30 -0.26
C -0.66 -0.39 1.82
H 0.22 -0.56 2.45
C 0.61 1.02 -0.83
C -0.17 -2.50 0.54
H -0.19 3.69 -1.15
H 0.00 2.76 -2.45
N -0.60 2.92 -1.66
N 1.90 -0.81 -0.37
H -1.02 -2.99 1.03
N -0.54 1.79 -0.81
H -1.52 -0.84 2.30
H -1.39 1.26 -0.86
H -1.33 -0.85 -0.16

Structure: CC(C)c1nsnc1NN

21
C5H9N3O2S2
O -1.95 -1.69 0.76
N 0.68 -1.91 -1.60
H -1.67 2.17 -1.14
S -0.56 -1.99 0.79
N -0.40 -3.58 0.53
S 1.25 -0.84 -2.69
C -0.21 1.27 0.19
H -0.93 -3.91 -0.26
C 0.17 -1.19 -0.61
C 0.25 0.22 -0.78
H 1.75 2.13 0.47
N 0.84 0.54 -1.92
O 0.25 -1.66 1.91
C -0.82 2.46 -0.53
H 0.63 2.42 1.81
C 0.97 1.68 1.08
H 1.37 0.83 1.62
H -0.97 0.80 0.82
H 0.56 -3.89 0.52
H -0.08 2.94 -1.17
H -1.16 3.19 0.20

Structure: CC(C)c1nsnc1S(N)(=O)=O

18
C7H8N2O
N 0.52 -3.56 0.69
C -0.90 0.18 0.07
H 3.57 -1.30 -0.14
C 2.66 -0.74 -0.15
N 2.68 0.54 -0.43
O 1.35 0.96 -0.36
H -1.03 1.61 -1.55
C -1.18 1.17 1.19
C 1.33 -1.19 0.10
C 0.88 -2.49 0.43
C -1.47 0.66 -1.27
H -2.55 0.80 -1.17
C 0.56 -0.07 -0.05
H -1.29 -0.06 -2.06
H -0.73 2.14 0.96
H -0.80 0.82 2.14
H -2.26 1.32 1.29
H -1.35 -0.79 0.32

Structure: CC(C)c1oncc1C#N